Computed conformers (gas phase, atoms numbered as in the SMILES, hydrogens last, from a machine-learned potential, ±0.1 kcal/mol)

**COCC[SiH2]CCO**

conformer,shape,energy above the lowest (kcal/mol)
1,C1-O2-C3-C4 177°; O2-C3-C4-Si5 -57°; C3-C4-Si5-C6 98°; C4-Si5-C6-C7 -60°; Si5-C6-C7-O8 70°; hydrogen bond O8-H···O2 1.85 Å,0.00
2,C1-O2-C3-C4 176°; O2-C3-C4-Si5 64°; C3-C4-Si5-C6 -52°; C4-Si5-C6-C7 -65°; Si5-C6-C7-O8 49°; hydrogen bond O8-H···O2 1.93 Å,0.11
3,C1-O2-C3-C4 -178°; O2-C3-C4-Si5 -55°; C3-C4-Si5-C6 70°; C4-Si5-C6-C7 49°; Si5-C6-C7-O8 176°,2.77
4,C1-O2-C3-C4 84°; O2-C3-C4-Si5 70°; C3-C4-Si5-C6 -94°; C4-Si5-C6-C7 75°; Si5-C6-C7-O8 -69°; hydrogen bond O8-H···O2 1.85 Å,2.86
5,C1-O2-C3-C4 -177°; O2-C3-C4-Si5 -56°; C3-C4-Si5-C6 67°; C4-Si5-C6-C7 48°; Si5-C6-C7-O8 -179°,2.92

**CN(C)[C@@H]1CC[C@@H](S(N)(=O)=O)[C@@H]2CCCC[C@H]21**

conformer,shape,energy above the lowest (kcal/mol)
1,C1-N2-C4-C5 57°; C6-C7-S8-N9 -48°; C7-S8-N9-H30 -127°; N2 on C4 equatorial; S8 on C7 equatorial; C13 on C12 equatorial; C16 on C17 equatorial; C7 on C12 equatorial; C4 on C17 equatorial,0.00
2,C1-N2-C4-C5 -70°; C6-C7-S8-N9 77°; C7-S8-N9-H30 -122°; N2 on C4 equatorial; S8 on C7 equatorial; C13 on C12 equatorial; C16 on C17 equatorial; C7 on C12 equatorial; C4 on C17 equatorial,0.43
3,C1-N2-C4-C5 82°; C6-C7-S8-N9 -47°; C7-S8-N9-H30 -128°; N2 on C4 equatorial; S8 on C7 equatorial; C13 on C12 equatorial; C16 on C17 equatorial; C7 on C12 equatorial; C4 on C17 equatorial,2.12
4,C1-N2-C4-C5 -142°; C6-C7-S8-N9 -155°; C7-S8-N9-H30 123°; N2 on C4 equatorial; S8 on C7 equatorial; C13 on C12 equatorial; C16 on C17 equatorial; C7 on C12 equatorial; C4 on C17 equatorial,2.65
5,C1-N2-C4-C5 -142°; C6-C7-S8-N9 77°; C7-S8-N9-H30 -120°; N2 on C4 equatorial; S8 on C7 equatorial; C13 on C12 equatorial; C16 on C17 equatorial; C7 on C12 equatorial; C4 on C17 equatorial,2.71